Bond dissociation enthalpy by substituent (calculated, isolated molecules, 298.15 K, from a machine-learned potential, ±0.6 kcal/mol)

substituent	molecule	product	bond dissociation enthalpy (kcal/mol)
carbamoyl	NC(=O)c1cccc(NC(=O)CF)c1	NC(=O)c1[c]c(NC(=O)CF)ccc1 + [H]	110.6
methylthio	CSc1cccc(NC(=O)CF)c1	CSc1[c]c(NC(=O)CF)ccc1 + [H]	112.4
methoxy	COc1cccc(NC(=O)CF)c1	COc1[c]c(NC(=O)CF)ccc1 + [H]	113.0
hydroxy	O=C(CF)Nc1cccc(O)c1	O=C(CF)Nc1[c]c(O)ccc1 + [H]	113.9
methoxycarbonyl	COC(=O)c1cccc(NC(=O)CF)c1	COC(=O)c1[c]c(NC(=O)CF)ccc1 + [H]	114.6
bromo	O=C(CF)Nc1cccc(Br)c1	O=C(CF)Nc1[c]c(Br)ccc1 + [H]	114.6
trifluoromethyl	O=C(CF)Nc1cccc(C(F)(F)F)c1	O=C(CF)Nc1[c]c(C(F)(F)F)ccc1 + [H]	114.8
fluoro	O=C(CF)Nc1cccc(F)c1	O=C(CF)Nc1[c]c(F)ccc1 + [H]	116.4

substituent	molecule	product	bond dissociation enthalpy (kcal/mol)
methyl	CSCC(=O)Nc1cccc(C)c1	CSCC([NH])=O + Cc1c[c]ccc1	112.0
bromo	CSCC(=O)Nc1cccc(Br)c1	CSCC([NH])=O + Brc1c[c]ccc1	112.0
tert-butyl	CSCC(=O)Nc1cccc(C(C)(C)C)c1	CSCC([NH])=O + CC(C)(C)c1c[c]ccc1	112.1
cyclopropyl	CSCC(=O)Nc1cccc(C2CC2)c1	CSCC([NH])=O + [c]1cccc(C2CC2)c1	112.5
methoxycarbonyl	COC(=O)c1cccc(NC(=O)CSC)c1	COC(=O)c1c[c]ccc1 + CSCC([NH])=O	112.6
trifluoromethyl	CSCC(=O)Nc1cccc(C(F)(F)F)c1	CSCC([NH])=O + FC(F)(F)c1c[c]ccc1	112.6
carboxy	CSCC(=O)Nc1cccc(C(=O)O)c1	CSCC([NH])=O + O=C(O)c1c[c]ccc1	112.6
acetyl	CSCC(=O)Nc1cccc(C(C)=O)c1	CSCC([NH])=O + CC(=O)c1c[c]ccc1	112.6

substituent	molecule	product	bond dissociation enthalpy (kcal/mol)
chloro	CC(=O)CC(=O)C(=O)CCl	CC(=O)C[C]=O + O=[C]CCl	74.0
H	CC(=O)CC(=O)C(C)=O	CC(=O)C[C]=O + C[C]=O	75.0
chloromethyl	CC(=O)CC(=O)C(=O)CCCl	CC(=O)C[C]=O + O=[C]CCCl	75.4
2-oxopropyl	CC(=O)CCC(=O)C(=O)CC(C)=O	CC(=O)CC[C]=O + CC(=O)C[C]=O	75.4
phenoxy	CC(=O)CC(=O)C(=O)COc1ccccc1	CC(=O)C[C]=O + O=[C]COc1ccccc1	75.4
nitro	CC(=O)CC(=O)C(=O)C[N+](=O)[O-]	CC(=O)C[C]=O + O=[C]C[N+](=O)[O-]	75.8
4-cyanophenyl	CC(=O)CC(=O)C(=O)Cc1ccc(C#N)cc1	CC(=O)C[C]=O + N#Cc1ccc(C[C]=O)cc1	76.0
2-hydroxyethyl	CC(=O)CC(=O)C(=O)CCCO	CC(=O)C[C]=O + O=[C]CCCO	76.3